Molecules in contact, calculated (gas phase, best geometry found, against the relaxed molecules far apart, machine-learned potential, ±0.4 kJ/mol)

{"pair": "C#CCOC with methane, C", "interaction_energy_kj_per_mol": -6, "closest_contact": "O···H 2.66 Å"}
{"pair": "pyruvic acid, CC(=O)C(=O)O with fluorobenzene, Fc1ccccc1", "interaction_energy_kj_per_mol": -8, "closest_contact": "H···C 2.42 Å"}
{"pair": "CBN with water, O", "interaction_energy_kj_per_mol": -16, "closest_contact": "H···O 2.12 Å"}
{"pair": "C=C[C@@H]1CCO1 with hydrogen sulfide, S", "interaction_energy_kj_per_mol": -17, "closest_contact": "O···H 2.12 Å"}
{"pair": "N#C[C@@H](Br)CF with methanethiol, CS", "interaction_energy_kj_per_mol": -20, "closest_contact": "N···H 2.63 Å"}
{"pair": "[O-][N+]#CCF with benzene, c1ccccc1", "interaction_energy_kj_per_mol": -23, "closest_contact": "H···C 2.76 Å"}
{"pair": "trimethylamine, CN(C)C with acetone, CC(C)=O", "interaction_energy_kj_per_mol": -23, "closest_contact": "H···O 2.61 Å"}
{"pair": "C#CCO with formaldehyde, C=O", "interaction_energy_kj_per_mol": -27, "closest_contact": "H···O 1.90 Å"}
{"pair": "Nc1cncs1 with pyrrole, c1cc[nH]c1", "interaction_energy_kj_per_mol": -31, "closest_contact": "N···H 2.01 Å"}
{"pair": "CS[C@@](C)(N)O with acetone, CC(C)=O", "interaction_energy_kj_per_mol": -36, "closest_contact": "H···O 1.86 Å"}
{"pair": "O/C=C/[C@@H]1CO1 with N-methylacetamide, CNC(C)=O", "interaction_energy_kj_per_mol": -44, "closest_contact": "H···O 1.78 Å"}
{"pair": "chloride, [Cl-] with chlorobenzene, Clc1ccccc1", "interaction_energy_kj_per_mol": -49, "closest_contact": "Cl···H 2.67 Å"}